Conformers of C#CC[C@](O)(C#N)C(C)C (calculated, isolated molecules, atoms numbered as in the SMILES, hydrogens last, machine-learned potential, ±0.4 kJ/mol)

| conformer | shape | ΔE (kJ/mol) |
| --- | --- | --- |
| 1 | C2-C3-C4-O5 52°; C3-C4-O5-H14 -50°; C3-C4-C8-C9 57° | 0.00 |
| 2 | C2-C3-C4-O5 57°; C3-C4-O5-H14 -52°; C3-C4-C8-C9 -58° | 3.90 |
| 3 | C2-C3-C4-O5 -176°; C3-C4-O5-H14 -175°; C3-C4-C8-C9 -177° | 5.88 |
| 4 | C2-C3-C4-O5 160°; C3-C4-O5-H14 179°; C3-C4-C8-C9 61° | 13.60 |
| 5 | C2-C3-C4-O5 -178°; C3-C4-O5-H14 70°; C3-C4-C8-C9 -56° | 15.12 |